# Calculated tautomeric equilibria (isolated molecules, 298.15 K, ±3 kJ/mol)

| tautomer A | tautomer B | ΔH (A to B) (kJ/mol) | ΔG (A to B) (kJ/mol) |
| --- | --- | --- | --- |
| COC(=O)OB(O)c1ncc(=O)[nH]n1 | COC(=O)OB(O)c1ncc(O)nn1 | 20 | 20 |
| COC(=O)ON=Cc1cc(=S)c(C(C)=O)c[nH]1 | COC(=O)ON=Cc1cc(S)c(C(C)=O)cn1 | -22 | -22 |
| COC(=O)ON=CC1=CC(=S)C(C(C)=O)C=N1 | COC(=O)ON=Cc1cc(S)c(C(C)=O)cn1 | -122 | -118 |
| COC(=O)ON=CC1=CC(=S)C(=C(C)O)C=N1 | COC(=O)ON=Cc1cc(S)c(C(C)=O)cn1 | -32 | -34 |
| C=C(O)c1cnc(C=NOC(=O)OC)cc1S | COC(=O)ON=Cc1cc(S)c(C(C)=O)cn1 | -54 | -54 |
| C=C(O)OB(O)c1c([N+](=O)[O-])nnn1C=NOC(=O)OC | COC(=O)ON=Cn1nnc([N+](=O)[O-])c1B(O)OC(C)=O | -108 | -111 |